# Geometry and vibrations (calculated, gas phase, Å, at the energy minimum)

## OC[C@@H](O)/C=C/CCl, C5H9ClO2

17
C5H9ClO2
O -3.072 0.909 0.803
C -2.069 -0.007 0.425
C -0.699 0.641 0.437
O -0.533 1.116 1.774
C 0.383 -0.324 0.077
C 1.217 -0.147 -0.947
C 2.287 -1.116 -1.302
Cl 3.904 -0.355 -1.130
H -2.772 1.317 1.620
H -2.306 -0.350 -0.579
H -2.052 -0.873 1.096
H -0.700 1.483 -0.262
H 0.303 1.584 1.828
H 0.478 -1.198 0.714
H 1.138 0.740 -1.567
H 2.273 -1.984 -0.650
H 2.220 -1.436 -2.337

Harmonic vibrations (cm^-1): 38, 78, 108, 124, 213, 244, 309, 317, 378, 428, 464, 508, 576, 730, 846, 893, 923, 997, 1042, 1071, 1102, 1115, 1139, 1194, 1200, 1270, 1289, 1300, 1327, 1361, 1390, 1410, 1450, 1492, 1506, 1721, 3010, 3032, 3092, 3115, 3146, 3151, 3165, 3816, 3846
Zero-point energy: 87.1 kcal/mol
Entropy at 298.15 K (vibrations below 60 cm^-1 counted as 60): 405.4 J/(mol K)
Rotational constants (GHz): 5.533, 0.530, 0.501

## OC[C@@H](O)/C=C\CCl, C5H9ClO2

17
C5H9ClO2
O 2.656 -1.405 0.321
C 1.631 -0.632 0.903
C 0.366 -0.680 0.069
O 0.020 -2.065 0.010
C -0.742 0.104 0.696
C -1.382 1.154 0.174
C -1.104 1.780 -1.147
Cl -2.499 1.521 -2.250
H 2.279 -2.272 0.149
H 1.994 0.393 0.962
H 1.397 -0.979 1.914
H 0.603 -0.322 -0.935
H -0.745 -2.164 -0.561
H -1.054 -0.260 1.669
H -2.194 1.600 0.734
H -0.991 2.857 -1.062
H -0.235 1.369 -1.645

Harmonic vibrations (cm^-1): 20, 35, 121, 145, 222, 260, 307, 330, 419, 444, 476, 531, 601, 718, 805, 887, 932, 1002, 1013, 1053, 1080, 1108, 1123, 1195, 1205, 1271, 1282, 1294, 1330, 1372, 1408, 1440, 1451, 1501, 1505, 1710, 3014, 3056, 3106, 3113, 3153, 3169, 3182, 3816, 3844
Zero-point energy: 87.3 kcal/mol
Entropy at 298.15 K (vibrations below 60 cm^-1 counted as 60): 403.1 J/(mol K)
Rotational constants (GHz): 3.660, 0.642, 0.631

## OC[C@@H](O)/C=C/CF, C5H9FO2

17
C5H9FO2
O 1.110 1.940 -0.883
C 0.853 0.865 -1.775
C 0.774 -0.449 -1.008
O 1.962 -0.638 -0.269
C -0.459 -0.473 -0.147
C -0.439 -0.596 1.177
C -1.656 -0.611 2.036
F -2.802 -0.387 1.294
H 0.353 2.019 -0.296
H 1.698 0.837 -2.459
H -0.062 1.030 -2.348
H 0.717 -1.266 -1.731
H 2.221 0.236 0.045
H -1.409 -0.370 -0.660
H 0.508 -0.725 1.689
H -1.603 0.164 2.803
H -1.768 -1.576 2.532

Harmonic vibrations (cm^-1): 64, 79, 151, 172, 223, 249, 286, 341, 401, 485, 549, 639, 712, 830, 866, 921, 968, 999, 1021, 1050, 1101, 1126, 1134, 1213, 1251, 1275, 1295, 1318, 1362, 1381, 1414, 1422, 1435, 1508, 1510, 1735, 3035, 3045, 3049, 3088, 3124, 3163, 3173, 3778, 3809
Zero-point energy: 88.3 kcal/mol
Entropy at 298.15 K (vibrations below 60 cm^-1 counted as 60): 389.5 J/(mol K)
Rotational constants (GHz): 3.658, 1.008, 0.916